Heats of reaction (calculated, gas phase, 298.15 K, machine-learned potential, ±0.03 eV)

reaction,ΔH (eV),Gibbs energy of reaction (eV),log10 K
C=CCCC(C=C)c1cccs1 + Cl (hydrogen chloride) -> C=CCCC(c1cccs1)C(C)Cl,-0.757,-0.275,4.6
C=CCCC(C=C)c1cccs1 + ClCl (chlorine) -> C=CCC(Cl)C(C=C)c1cccs1 + Cl (hydrogen chloride),-1.282,-1.250,21.1